**Conformers of Cn1cnnc1Cc1nnc2ncccc2n1 (computed, gas phase, atoms numbered as in the SMILES, hydrogens last, ±0.1 kcal/mol)**

conformer	shape	energy above the lowest (kcal/mol)
1	N5-C6-C7-C8 91°; C6-C7-C8-N9 60°	0.00
2	N5-C6-C7-C8 -122°; C6-C7-C8-N9 -129°	1.26